## Enthalpies of isomers of C6H10O2S, calculated (gas phase, 298.15 K, ±0.8 kJ/mol)

{"isomer": "O=C(O)C[C@@H]1CC[C@@H]1S", "relative_enthalpy_kj_per_mol": 0.7}
{"isomer": "O=C(O)C[C@@H]1CC[C@H]1S", "relative_enthalpy_kj_per_mol": 0.0}